**Conformers, computed (isolated molecules, atoms numbered as in the SMILES, hydrogens last, ±0.4 kJ/mol)**

**C[C@@H](c1nnns1)[C@@H]1CNCC[C@H](CC(=O)c2ccccn2)C1**

conformer: shape | ΔE (kJ/mol)
1: C1-C2-C3-N4 37°; C1-C2-C8-C9 -56°; C12-C13-C14-C15 165°; C13-C14-C15-O16 98°; C14-C15-C17-C18 178° | 0.00
2: C1-C2-C3-N4 34°; C1-C2-C8-C9 -57°; C12-C13-C14-C15 167°; C13-C14-C15-O16 99°; C14-C15-C17-C18 174° | 0.08
3: C1-C2-C3-N4 12°; C1-C2-C8-C9 70°; C12-C13-C14-C15 -80°; C13-C14-C15-O16 81°; C14-C15-C17-C18 177° | 1.48
4: C1-C2-C3-N4 33°; C1-C2-C8-C9 77°; C12-C13-C14-C15 70°; C13-C14-C15-O16 9°; C14-C15-C17-C18 -177° | 2.30
5: C1-C2-C3-N4 69°; C1-C2-C8-C9 179°; C12-C13-C14-C15 166°; C13-C14-C15-O16 -8°; C14-C15-C17-C18 178° | 5.36

**C[C@@H](c1nnns1)[C@H]1CNCC[C@@H](CC(=O)c2ccccn2)C1**

1: C1-C2-C3-N4 38°; C1-C2-C8-C9 -52°; C12-C13-C14-C15 -167°; C13-C14-C15-O16 6°; C14-C15-C17-C18 -177° | 0.00
2: C1-C2-C3-N4 45°; C1-C2-C8-C9 178°; C12-C13-C14-C15 -61°; C13-C14-C15-O16 105°; C14-C15-C17-C18 174° | 2.98
3: C1-C2-C3-N4 57°; C1-C2-C8-C9 64°; C12-C13-C14-C15 66°; C13-C14-C15-O16 -2°; C14-C15-C17-C18 -179° | 4.90
4: C1-C2-C3-N4 -145°; C1-C2-C8-C9 171°; C12-C13-C14-C15 -179°; C13-C14-C15-O16 76°; C14-C15-C17-C18 180° | 6.69
5: C1-C2-C3-N4 -118°; C1-C2-C8-C9 61°; C12-C13-C14-C15 -168°; C13-C14-C15-O16 11°; C14-C15-C17-C18 177° | 7.22

**C[C@@H](c1nnns1)c1cncnc1S[C@H]1COCC[C@@H]1C(=O)O**

1: C1-C2-C3-N4 -11°; C1-C2-C8-C9 108°; N12-C13-S14-C15 -3°; C13-S14-C15-C16 85°; C19-C20-C21-O22 -85°; S14 on C15 equatorial; C21 on C20 equatorial | 0.00
2: C1-C2-C3-N4 35°; C1-C2-C8-C9 -68°; N12-C13-S14-C15 -6°; C13-S14-C15-C16 85°; C19-C20-C21-O22 -86°; S14 on C15 equatorial; C21 on C20 equatorial | 0.16
3: C1-C2-C3-N4 169°; C1-C2-C8-C9 107°; N12-C13-S14-C15 -3°; C13-S14-C15-C16 83°; C19-C20-C21-O22 -83°; S14 on C15 equatorial; C21 on C20 equatorial | 2.55
4: C1-C2-C3-N4 -75°; C1-C2-C8-C9 -17°; N12-C13-S14-C15 0°; C13-S14-C15-C16 -66°; C19-C20-C21-O22 -82°; S14 on C15 equatorial; C21 on C20 equatorial | 2.82
5: C1-C2-C3-N4 169°; C1-C2-C8-C9 107°; N12-C13-S14-C15 1°; C13-S14-C15-C16 149°; C19-C20-C21-O22 -26°; S14 on C15 equatorial; C21 on C20 equatorial | 9.23

**C[C@@H](c1nnon1)S(C)(=O)=O**

1: C1-C2-C3-N4 55°; C1-C2-S8-C9 -55° | 0.00
2: C1-C2-C3-N4 -146°; C1-C2-S8-C9 72° | 9.34

**C[C@@H](c1nnsc1CO)P(C)C**

1: C1-C2-C3-N4 24°; S6-C7-C8-O9 88°; C7-C8-O9-H19 62°; C1-C2-P10-C11 50° | 0.00
2: C1-C2-C3-N4 35°; S6-C7-C8-O9 147°; C7-C8-O9-H19 -41°; C1-C2-P10-C11 -46° | 7.88
3: C1-C2-C3-N4 42°; S6-C7-C8-O9 58°; C7-C8-O9-H19 61°; C1-C2-P10-C11 -74° | 8.24
4: C1-C2-C3-N4 45°; S6-C7-C8-O9 -115°; C7-C8-O9-H19 57°; C1-C2-P10-C11 -76° | 9.95
5: C1-C2-C3-N4 33°; S6-C7-C8-O9 -116°; C7-C8-O9-H19 60°; C1-C2-P10-C11 -49° | 11.70

**C[C@@H](c1nnsn1)[C@@H](OC(F)(F)F)C(=O)N[Si](C)(C)C**

1: C1-C2-C3-N4 22°; C1-C2-C8-O9 -60°; C2-C8-O9-C10 -126°; C8-O9-C10-F11 62°; C2-C8-C14-O15 60° | 0.00
2: C1-C2-C3-N4 -139°; C1-C2-C8-O9 68°; C2-C8-O9-C10 -145°; C8-O9-C10-F11 66°; C2-C8-C14-O15 84° | 0.57
3: C1-C2-C3-N4 41°; C1-C2-C8-O9 171°; C2-C8-O9-C10 -139°; C8-O9-C10-F11 -176°; C2-C8-C14-O15 79° | 5.03
4: C1-C2-C3-N4 174°; C1-C2-C8-O9 153°; C2-C8-O9-C10 -105°; C8-O9-C10-F11 -62°; C2-C8-C14-O15 62° | 5.96
5: C1-C2-C3-N4 73°; C1-C2-C8-O9 62°; C2-C8-O9-C10 -155°; C8-O9-C10-F11 66°; C2-C8-C14-O15 -77° | 7.49